**Molecules heated until they break, 1.5 ps at each temperature, computed**

SMILES,first breaks at (K),bonds broken,pieces
CC12CC(OC(=O)C(O)(C=O)PC=O)(C1)C2,3200,3 C–C and C–O,"C6H9, C3H4O3P and CO2"
N#CNc1ccc(NC#N)c(NC#N)c1NC#N,none up to 4000,none,C10H6N8
O=C(C=C[SiH2]C=CC(=O)ONNO)ONNO,1000,N–H and N–O,C6H10N2O5Si and H2N2O
N#C[Si](Cl)([SiH2]N[SiH3])[Si](C=CNNc1ccc(Cl)cc1)(N=NN=[N+]=[N-])c1ccc(P)cc1,1000,N–N and N–Si,C15H20Cl2N7PSi4 and N2
C1CCC(C23C4C5C2C2(C6CCCCC6)C5C4(C4CCCCC4)C32)CC1,4000,12 C–C and C–H,"C15H18, C4H6, 3 C2H4 (ethylene) and CH2"
BNNO[SiH](C12CC3CC(CC(C3)C1)C2)[Si](OO[SiH3])(OO[SiH3])C(F)(F)NSS,2500,"C–Si, N–S, 2 O–O, Si–H and Si–Si","C10H19BN2O3Si2, SiH4O, SiH3O, CHF2N and HS2"
CC(C)(Br)P1(C(C)(C)Br)=NP(C(C)(C)Br)(C(C)(C)Br)=NP(C(C)(C)Br)(C(C)(C)Br)=N1,2500,2 C–P,C12H24Br4N3P3 and 2 C3H6Br
O=CC1CCCC(CSSC23CC4CC(CC(C4)C2)C3)C1,4000,"4 C–C, 2 C–H and 2 C–S","C10H15, C7H11, CO (carbon monoxide), S2 and 2 H"
O=C(OPC12CC3CC(CC(C3)C1)C2)O[Si]1(OC(=O)OPC23CC4CC(CC(C4)C2)C3)O[SiH2]O[SiH2]O1,3200,"C=O, 2 O–P and O–Si",C21H36O7P2Si3 and CO2 (carbon dioxide)
CO/C=C/C12CC(C(F)(F)[SiH]3O[SiH2]O[Si](C(F)(F)C45CC(/C=C/OC)(C4)C5)(C(F)(F)C45CC(/C=C/OC)(C4)C5)O3)(C1)C2,3200,"4 C–C, C–F and C–Si",C18H25F5O5Si3 and C9H11FO
COC12CC(OC)(C1)C2,3200,3 C–C and C–O,"C4H7O, C2H2O and CH3"
ONNC1CC(Cc2ccc(SP)cc2)C1,3200,N–O,C11H16N2PS and HO

SMILES	first breaks at (K)	bonds broken	pieces
CC(C)(C1CCCC(C[N+](=O)[O-])C1)C12CC3CC(CC(C3)C1)C2	3200	2 C–C, 2 C–H and C–N	C10H17, C10H14, NO2 and 2 H
O=C(N[SiH2]F)c1ccc2c(c1)C1c3ccccc3C2(C(=O)N[SiH2]F)c2cc(C(=O)N[SiH2]F)ccc21	none up to 4000	none	C23H20F3N3O3Si3
PC#Cc1cccc(C#CP)c1	none up to 4000	none	C10H8P2
COc1ccc(CNC2CCCC(NCc3ccc(OC)cc3)C2)cc1	3200	3 C–C, C–N and C–O	C10H13NO, C7H6O, C2H4N, C2H4 and CH3

SMILES                                                                                                        first breaks at (K)  bonds broken                     pieces
O=[N+]([O-])[SiH2]CC1CC12CC2C[SiH2][N+](=O)[O-]                                                               3200                 2 C–C, 2 C–Si, 2 N–O and 2 N–Si  C7H10, 2 SiH2O and 2 NO
NN=NB1NBN(N=NN)B(N=NN)N1                                                                                      2500                 2 B–N and 3 N–N                  B3H5N6, 2 H2N and 2 N2
C=Cc1c(N=NOC(C)=O)c(C(F)(F)C(C)(C)C(C)C)cc([N+](=O)[O-])c1C(C)(C)C(=O)N/N=N/Cl                                1000                 N–O                              C19H24ClF2N6O3 and C2H3O2
C=C/C=C/OC12CC(C3CCC3C34CC(O/C=C/C=C)(C3)C4)(C1)C2                                                            3200                 5 C–C and C–O                    C18H23O and C4H5O
O=CPN=NP1(N=NPC=O)=NP(N=NPC=O)(N=NPC=O)=NP(N=NPC=O)(N=NPC=O)=N1                                               1800                 8 N–P                            C2H4N7O2P5, 4 CH2OP and 4 N2
CNC(=O)OC12C3C4(OC(=O)NC)C1(OC(=O)NC)C1C2(OC(=O)NC)C3(OC(=O)NC)C14OC(=O)NC                                    3200                 5 C–C, 4 C–N and 4 C–O           C11H10N2O6, 2 CH4N, 2 CH3, 2 CHNO, CO2 and 2 CO (carbon monoxide)
CC(C)(Oc1cc2ccc3ccc(CF)c4ccc(c1)c2c34)OC12CC3CC(CC(C3)C1)C2                                                   2500                 2 C–O                            C17H10FO, C10H15 and C3H6O
ClC12C3C4C1C1(Cl)C4C3(Cl)C21Cl                                                                                4000                 4 C–C, C–Cl and C–H              C8H3Cl4 and H
O=C(C#C[Si](C#CC(=O)[N+](=O)[O-])(C#CC(=O)[N+](=O)[O-])C#CC(=O)[N+](=O)[O-])[N+](=O)[O-]                      1800                 C–N                              C12N3O10Si and NO2
ONB1NBNB(P)N1                                                                                                 4000                 B–N, B–P and N–O                 B3H5N4, H2P and HO
CC(C)(Cl)C(C)(C)[PH]1=N[PH2]=NP(C(C)(C)C(C)(C)Cl)(C(C)(C)C(C)(C)Cl)=N1                                        2500                 2 C–Cl, C–H and 2 C–P            C6H15ClN3P3, C6H12Cl, C6H11 and HCl
[N-]=[N+]=NC(=O)c1ccc(C(=O)C2COC(C(=O)c3ccc(C(=O)N=[N+]=[N-])cc3)COC(C(=O)c3ccc(C(=O)N=[N+]=[N-])cc3)CO2)cc1  3200                 4 C–C, C–N, C–O and N=N          C21H17N3O6, C7H4NO, N3, 2 CO and N2

| SMILES | first breaks at (K) | bonds broken | pieces |
| --- | --- | --- | --- |
| CC=C[SiH]1O[SiH2]O[Si](C=CC)(C=CC)O1 | none up to 4000 | none | C9H18O3Si3 |
| N#CNc1cscc1NC(=O)OOCl | 2500 | C–N and O–O | C5H4N3S, CO2 and ClO |
| C=CC(C)(C)c1ccc(S(=O)(=O)P/N=N/C(F)(F)N=[N+]=[N-])cc1 | 2500 | C–N, N=N and N–P | C11H14O2PS, CF2N and 2 N2 (nitrogen) |
| PP[PH]1=N[PH2]=N[PH](PP)=N1 | 3200 | 3 P–H and P–P | P5H5N3, H3P2 and H2 (hydrogen) |
| OC1C(O)C(O)C1O | 3200 | C–C, C–O and 2 O–H | C4H5O3, HO and 2 H |
| C=CSOC1CC12CC2OSC=C | 2500 | 2 C–C, C–O and O–S | C5H6O, C2H3OS and C2H3S |
| CC(C)(C)NNNNNC(C)(C)C | 1800 | N–N | C4H13N4 and C4H10N |
| C1CC1C12CC(C3CC3)(C1)C2 | none up to 4000 | none | C11H16 |
| COc1ccc(OC)c(OC)c1 | 3200 | C–O | C8H9O3 and CH3 |
| N/N=N/NC(=O)NNC1COC(NNC(=O)N/N=N/N)COC(NNC(=O)N/N=N/N)CO1 | 2500 | 2 N–N | C9H22N15O6, H2N and N2 |
| CC(F)(F)OOSB1NBNB(SOOC(C)(F)F)N1SOOC(C)(F)F | 1000 | O–O | C4H9B3F4N3O5S3 and C2H3F2O |
| O=C(Cl)C(F)(F)S(=O)(=O)C(=O)OOOC1CC1 | 1000 | 2 C–S and O–O | C3H5O2, C2ClF2O, SO2 (sulfur dioxide) and CO2 |
| N#CC=Cc1cc2ccc3c(C=CC#N)cc(C=CC#N)c4ccc(c1C=CC#N)c2c34 | 4000 | C–C and 2 C–H | C27H13N3 and CHN |
| Clc1ccc2c(c1)C1(Cl)c3ccccc3C2(Cl)c2ccccc21 | none up to 4000 | none | C20H11Cl3 |
| N#CC12CC(NN[SiH2]C(=O)O)(C1)C2 | 4000 | 2 C–C, C–H, C–N and N–Si | C6H5N, CH3O2Si, H2N2 and H |
| N#C/N=N/OOc1c(C#C/C=C/c2ccccc2)c(SS[N+](=O)[O-])c([SiH2]C(=O)ON)c(S/N=N/N)c1C(=O)OPC(=O)C1CC1 | 1000 | O–O | C22H19N5O8PS3Si and CN3O |
| C=C[Si](OC(=O)OOc1ccccc1)(SC)[Si](C)(O)SC=O | 1000 | O–O | C6H11O5S2Si2 and C6H5O |
| C(#CC12CC3(C#CC4CC4)CC(C#CC4CC4)(C1)CC(C#CC1CC1)(C2)C3)C1CC1 | 4000 | 15 C–C and 5 C–H | C9H10, C5H4, C5H3, C3H4, C4H3 and 2 C2H4 |
| [N-]=[N+]=NSSOC(=O)CC1C(CC(=O)OSSN=[N+]=[N-])C(CC(=O)OSSN=[N+]=[N-])C1CC(=O)OSSN=[N+]=[N-] | 1800 | 2 N=N | C12H12N8O8S8 and 2 N2 |
| O=C(C#CC(=O)c1ccsc1C(=O)C#CC(=O)NO)NO | 4000 | C–C, C–N and N–O | C11H3NO3S, H2NO, CO and HO |